Computed geometry and vibrations (isolated molecules, Å, at the energy minimum):

**CC(C)(C)[C@]12C[C@H](OC(F)(F)F)C[C@@]1(Cl)CCN2, C12H19ClF3NO**

Harmonic vibrations (cm^-1): 22, 53, 65, 92, 112, 158, 182, 198, 208, 218, 237, 269, 276, 286, 304, 324, 331, 349, 368, 386, 402, 434, 443, 474, 483, 514, 534, 560, 572, 620, 632, 687, 703, 744, 826, 844, 864, 895, 906, 939, 946, 954, 954, 961, 973, 1006, 1020, 1029, 1054, 1063, 1103, 1115, 1128, 1149, 1161, 1171, 1183, 1217, 1234, 1241, 1254, 1258, 1272, 1273, 1299, 1316, 1327, 1328, 1346, 1362, 1367, 1391, 1399, 1426, 1436, 1454, 1483, 1490, 1494, 1502, 1505, 1508, 1515, 1518, 1536, 1544, 2976, 3034, 3038, 3042, 3065, 3072, 3076, 3086, 3092, 3100, 3105, 3110, 3127, 3130, 3133, 3138, 3139, 3154, 3563
Zero-point energy: 192.9 kcal/mol
Entropy at 298.15 K (vibrations below 60 cm^-1 counted as 60): 552.6 J/(mol K)
Rotational constants (GHz): 0.627, 0.239, 0.224

37
CC(C)(C)[C@]12C[C@H](OC(F)(F)F)C[C@@]1(Cl)CCN2 C12H19ClF3NO
C -0.16 -2.72 1.10
C -0.97 -1.56 0.53
C -1.78 -2.03 -0.68
C -1.98 -1.14 1.60
C -0.05 -0.33 0.22
C -0.80 0.80 -0.50
C 0.31 1.74 -0.93
O -0.07 2.63 -2.00
C -0.50 3.83 -1.61
F -1.54 3.77 -0.76
F 0.45 4.54 -0.99
F -0.88 4.51 -2.68
C 1.38 0.80 -1.47
C 1.27 -0.50 -0.64
Cl 1.36 -1.89 -1.78
C 2.38 -0.63 0.39
C 1.96 0.38 1.44
N 0.51 0.16 1.50
H 0.42 -2.39 1.96
H 0.51 -3.16 0.37
H -0.84 -3.50 1.44
H -2.52 -1.29 -0.98
H -1.16 -2.26 -1.55
H -2.32 -2.94 -0.41
H -2.62 -0.32 1.27
H -1.48 -0.85 2.52
H -2.64 -1.98 1.82
H -1.55 1.28 0.12
H -1.29 0.43 -1.41
H 0.68 2.34 -0.10
H 2.38 1.22 -1.43
H 1.13 0.59 -2.51
H 3.36 -0.43 -0.05
H 2.39 -1.64 0.80
H 2.24 1.39 1.12
H 2.41 0.19 2.41
H 0.01 0.96 1.86

**CC(C)(C)[C@]12C[C@@H](OC(F)(F)F)C[C@@]1(Cl)CCN2, C12H19ClF3NO**

Harmonic vibrations (cm^-1): 32, 49, 67, 90, 108, 160, 181, 190, 200, 227, 231, 247, 283, 302, 305, 328, 345, 363, 368, 387, 396, 435, 444, 457, 492, 518, 548, 574, 593, 618, 638, 672, 744, 774, 811, 826, 851, 877, 907, 933, 945, 954, 959, 961, 971, 998, 1006, 1032, 1053, 1056, 1084, 1099, 1107, 1151, 1156, 1177, 1185, 1223, 1239, 1243, 1256, 1259, 1261, 1277, 1285, 1306, 1322, 1337, 1351, 1363, 1375, 1391, 1398, 1425, 1432, 1464, 1474, 1484, 1490, 1494, 1501, 1509, 1515, 1518, 1536, 1543, 3013, 3033, 3036, 3041, 3067, 3074, 3082, 3086, 3097, 3102, 3107, 3111, 3126, 3130, 3136, 3137, 3142, 3156, 3577
Zero-point energy: 193.0 kcal/mol
Entropy at 298.15 K (vibrations below 60 cm^-1 counted as 60): 551.6 J/(mol K)
Rotational constants (GHz): 0.668, 0.250, 0.232

37
CC(C)(C)[C@]12C[C@@H](OC(F)(F)F)C[C@@]1(Cl)CCN2 C12H19ClF3NO
C 1.96 -1.77 1.07
C 1.62 -1.09 -0.27
C 1.45 -2.21 -1.30
C 2.82 -0.22 -0.65
C 0.34 -0.22 -0.05
C -0.92 -1.08 0.13
C -2.09 -0.13 0.01
O -2.33 0.47 1.31
C -3.60 0.78 1.58
F -3.65 1.37 2.76
F -4.14 1.61 0.67
F -4.39 -0.30 1.62
C -1.65 0.89 -1.03
C -0.11 0.84 -1.13
Cl 0.33 0.49 -2.84
C 0.54 2.14 -0.70
C 0.35 2.08 0.81
N 0.56 0.66 1.12
H 2.17 -1.03 1.84
H 1.15 -2.42 1.41
H 2.84 -2.40 0.93
H 2.41 -2.70 -1.44
H 0.75 -2.97 -0.95
H 1.11 -1.85 -2.27
H 2.71 0.22 -1.64
H 2.97 0.57 0.09
H 3.72 -0.84 -0.66
H -0.99 -1.80 -0.68
H -0.93 -1.63 1.07
H -3.01 -0.65 -0.28
H -1.99 1.89 -0.76
H -2.09 0.64 -1.99
H 1.59 2.15 -0.96
H 0.06 3.01 -1.16
H -0.65 2.42 1.09
H 1.08 2.70 1.34
H 0.00 0.37 1.91